Conformers, calculated (isolated molecules, atoms numbered as in the SMILES, hydrogens last, machine-learned potential, ±0.4 kJ/mol)

CC(C)[C@@H]1C[C@]2(C[C@H](Cc3ccncc3)N(C)C)C[C@@H]2C[C@H]1F

| conformer | shape | ΔE (kJ/mol) |
| --- | --- | --- |
| 1 | C1-C2-C4-C5 60°; C5-C6-C7-C8 59°; C6-C7-C8-C9 -176°; C7-C8-C9-C10 170°; C8-C9-C10-C11 -64° | 0.00 |
| 2 | C1-C2-C4-C5 -45°; C5-C6-C7-C8 86°; C6-C7-C8-C9 -142°; C7-C8-C9-C10 75°; C8-C9-C10-C11 76° | 1.16 |
| 3 | C1-C2-C4-C5 69°; C5-C6-C7-C8 -56°; C6-C7-C8-C9 -65°; C7-C8-C9-C10 173°; C8-C9-C10-C11 -78° | 1.68 |
| 4 | C1-C2-C4-C5 64°; C5-C6-C7-C8 60°; C6-C7-C8-C9 -147°; C7-C8-C9-C10 68°; C8-C9-C10-C11 67° | 4.06 |
| 5 | C1-C2-C4-C5 63°; C5-C6-C7-C8 160°; C6-C7-C8-C9 -172°; C7-C8-C9-C10 67°; C8-C9-C10-C11 -110° | 6.70 |

CC(C)[C@@H]1C[C@@]2(N)C[C@H](OC(F)(F)F)[C@H]2CS1

| conformer | shape | ΔE (kJ/mol) |
| --- | --- | --- |
| 1 | C1-C2-C4-C5 58°; C5-C6-N7-H28 55°; C8-C9-O10-C11 172°; C9-O10-C11-F12 177° | 0.00 |
| 2 | C1-C2-C4-C5 -75°; C5-C6-N7-H28 54°; C8-C9-O10-C11 172°; C9-O10-C11-F12 -62° | 0.67 |
| 3 | C1-C2-C4-C5 58°; C5-C6-N7-H28 173°; C8-C9-O10-C11 90°; C9-O10-C11-F12 -55° | 0.99 |
| 4 | C1-C2-C4-C5 58°; C5-C6-N7-H28 -55°; C8-C9-O10-C11 172°; C9-O10-C11-F12 58° | 4.72 |

CC(C)[C@@H]1C[C@]2(N)C[C@@H](OC(F)(F)F)[C@H]2CS1

| conformer | shape | ΔE (kJ/mol) |
| --- | --- | --- |
| 1 | C1-C2-C4-C5 -176°; C5-C6-N7-H28 60°; C8-C9-O10-C11 -168°; C9-O10-C11-F12 -54°; C2 on C4 equatorial; N7 on C6 axial; C8 on C6 equatorial; C9 on C15 equatorial; hydrogen bond N7-H···O10 2.25 Å | 0.00 |
| 2 | C1-C2-C4-C5 54°; C5-C6-N7-H28 61°; C8-C9-O10-C11 -167°; C9-O10-C11-F12 -54°; C2 on C4 equatorial; N7 on C6 axial; C8 on C6 equatorial; C9 on C15 equatorial; hydrogen bond N7-H···O10 2.25 Å | 0.26 |
| 3 | C1-C2-C4-C5 -53°; C5-C6-N7-H28 59°; C8-C9-O10-C11 -96°; C9-O10-C11-F12 56°; C2 on C4 equatorial; N7 on C6 axial; C8 on C6 equatorial; C9 on C15 equatorial; hydrogen bond N7-H···O10 2.26 Å | 1.31 |
| 4 | C1-C2-C4-C5 -72°; C5-C6-N7-H28 179°; C8-C9-O10-C11 -97°; C9-O10-C11-F12 55°; C2 on C4 equatorial; N7 on C6 axial; C8 on C6 equatorial; C9 on C15 equatorial; hydrogen bond N7-H···O10 2.26 Å | 1.60 |
| 5 | C1-C2-C4-C5 -168°; C5-C6-N7-H28 -64°; C8-C9-O10-C11 -95°; C9-O10-C11-F12 56°; C2 on C4 equatorial; N7 on C6 axial; C8 on C6 equatorial; C9 on C15 equatorial; hydrogen bond N7-H···O10 2.20 Å | 2.65 |

CC(C)[C@@H]1C[C@]2(N)C[C@H](OC(F)(F)F)[C@@H]2CS1

| conformer | shape | ΔE (kJ/mol) |
| --- | --- | --- |
| 1 | C1-C2-C4-C5 57°; C5-C6-N7-H28 61°; C8-C9-O10-C11 166°; C9-O10-C11-F12 -65° | 0.00 |
| 2 | C1-C2-C4-C5 -179°; C5-C6-N7-H28 62°; C8-C9-O10-C11 166°; C9-O10-C11-F12 -65° | 0.94 |
| 3 | C1-C2-C4-C5 -178°; C5-C6-N7-H28 -59°; C8-C9-O10-C11 84°; C9-O10-C11-F12 -178° | 1.48 |
| 4 | C1-C2-C4-C5 -59°; C5-C6-N7-H28 -58°; C8-C9-O10-C11 85°; C9-O10-C11-F12 -56° | 2.36 |
| 5 | C1-C2-C4-C5 -178°; C5-C6-N7-H28 171°; C8-C9-O10-C11 166°; C9-O10-C11-F12 55° | 3.97 |

CC(C)[C@@H]1C[C@]2(S(N)(=O)=O)C[C@@H]2[C@H]1C

| conformer | shape | ΔE (kJ/mol) |
| --- | --- | --- |
| 1 | C1-C2-C4-C5 -55°; C5-C6-S7-N8 61°; C6-S7-N8-H25 108° | 0.00 |
| 2 | C1-C2-C4-C5 -59°; C5-C6-S7-N8 -67°; C6-S7-N8-H25 128° | 0.10 |
| 3 | C1-C2-C4-C5 -60°; C5-C6-S7-N8 59°; C6-S7-N8-H25 106° | 0.74 |
| 4 | C1-C2-C4-C5 65°; C5-C6-S7-N8 -69°; C6-S7-N8-H25 128° | 0.92 |
| 5 | C1-C2-C4-C5 -55°; C5-C6-S7-N8 64°; C6-S7-N8-H25 -70° | 5.60 |

CC(C)[C@@H]1C[C@@]2([N+](=O)[O-])CCC[C@@H]2CS1

| conformer | shape | ΔE (kJ/mol) |
| --- | --- | --- |
| 1 | C1-C2-C4-C5 -161°; C5-C6-N7-O8 40° | 0.00 |
| 2 | C1-C2-C4-C5 -176°; C5-C6-N7-O8 -145° | 0.32 |
| 3 | C1-C2-C4-C5 67°; C5-C6-N7-O8 -146° | 0.90 |
| 4 | C1-C2-C4-C5 -55°; C5-C6-N7-O8 -43° | 8.17 |